**Bond lengths and angles (calculated, isolated molecules, atoms numbered as in the SMILES, hydrogens last)**

c1ccc(N[C@@H]2CCC[C@@H]3CC[C@H]4CCCC[C@@H]4[C@H]32)cc1:

bond: length (Å)
- C1:C2: 1.389
- C2:C3: 1.391
- C3:C4: 1.400
- C4-N5: 1.390
- N5-C6: 1.455
- C6-C7: 1.531
- C7-C8: 1.518
- C8-C9: 1.519
- C9-C10: 1.525
- C10-C11: 1.520
- C11-C12: 1.514
- C12-C13: 1.519
- C13-C14: 1.536
- C14-C15: 1.533
- C15-C16: 1.519
- C16-C17: 1.534
- C17-C18: 1.550
- C18-C19: 1.548
- C4:C20: 1.402
- C20:C21: 1.385
- C21:C1: 1.392
- C19-C6: 1.541
- C19-C10: 1.543
- C18-C13: 1.537

angle: value (degrees)
- C2-C1-C21: 118.7
- C1-C2-C3: 121.2
- C2-C3-C4: 120.3
- C3-C4-N5: 122.6
- C3-C4-C20: 118.2
- N5-C4-C20: 119.1
- C4-N5-C6: 121.3
- N5-C6-C7: 110.5
- N5-C6-C19: 112.3
- C7-C6-C19: 111.4
- C6-C7-C8: 112.5
- C7-C8-C9: 109.6
- C8-C9-C10: 111.6
- C9-C10-C11: 110.8

c1ccc(N[C@@H]2CCC[C@@H]3CC[C@H]4CCCC[C@H]4[C@@H]32)cc1:

bond: length (Å)
- C1:C2: 1.389
- C2:C3: 1.391
- C3:C4: 1.400
- C4-N5: 1.383
- N5-C6: 1.450
- C6-C7: 1.523
- C7-C8: 1.525
- C8-C9: 1.524
- C9-C10: 1.532
- C10-C11: 1.526
- C11-C12: 1.524
- C12-C13: 1.526
- C13-C14: 1.531
- C14-C15: 1.524
- C15-C16: 1.523
- C16-C17: 1.526
- C17-C18: 1.536
- C18-C19: 1.545
- C4:C20: 1.403
- C20:C21: 1.385
- C21:C1: 1.393
- C19-C6: 1.549
- C19-C10: 1.546
- C18-C13: 1.547

angle: value (degrees)
- C2-C1-C21: 118.7
- C1-C2-C3: 121.1
- C2-C3-C4: 120.3
- C3-C4-N5: 122.2
- C3-C4-C20: 118.3
- N5-C4-C20: 119.4
- C4-N5-C6: 123.1
- N5-C6-C7: 109.0
- N5-C6-C19: 117.6
- C7-C6-C19: 111.6
- C6-C7-C8: 110.3
- C7-C8-C9: 111.6
- C8-C9-C10: 112.1
- C9-C10-C11: 111.8

C=CCCN(C)/C=C\CO:

bond: length (Å)
- C1=C2: 1.332
- C2-C3: 1.498
- C3-C4: 1.525
- C4-N5: 1.462
- N5-C6: 1.464
- N5-C7: 1.431
- C7=C8: 1.333
- C8-C9: 1.501
- C9-O10: 1.409

angle: value (degrees)
- C1-C2-C3: 123.6
- C2-C3-C4: 113.1
- C3-C4-N5: 112.6
- C4-N5-C6: 110.6
- C4-N5-C7: 111.4
- C6-N5-C7: 110.4
- N5-C7-C8: 123.3
- C7-C8-C9: 126.5
- C8-C9-O10: 114.8

C=Cc1ccnc(C(C)C)n1:

bond: length (Å)
- C1=C2: 1.335
- C2-C3: 1.468
- C3:C4: 1.390
- C4:C5: 1.387
- C5:N6: 1.330
- N6:C7: 1.343
- C7-C8: 1.506
- C8-C9: 1.527
- C8-C10: 1.527
- C7:N11: 1.332
- N11:C3: 1.342

angle: value (degrees)
- C1-C2-C3: 123.5
- C2-C3-C4: 120.7
- C2-C3-N11: 118.4
- C4-C3-N11: 120.9
- C3-C4-C5: 117.1
- C4-C5-N6: 122.6
- C5-N6-C7: 116.1
- N6-C7-C8: 116.6
- N6-C7-N11: 125.9
- C8-C7-N11: 117.5
- C7-C8-C9: 110.4
- C7-C8-C10: 110.3
- C9-C8-C10: 110.9
- C7-N11-C3: 117.4

O=C(O)[C@@H]1C(=O)N[C@H]1CCl:

bond: length (Å)
- O1=C2: 1.202
- C2-O3: 1.342
- C2-C4: 1.498
- C4-C5: 1.561
- C5=O6: 1.196
- C5-N7: 1.363
- N7-C8: 1.463
- C8-C9: 1.506
- C9-Cl10: 1.784
- C8-C4: 1.544

angle: value (degrees)
- O1-C2-O3: 123.7
- O1-C2-C4: 125.1
- O3-C2-C4: 111.2
- C2-C4-C5: 113.1
- C2-C4-C8: 116.0
- C5-C4-C8: 85.2
- C4-C5-O6: 134.9
- C4-C5-N7: 90.8
- O6-C5-N7: 134.3
- C5-N7-C8: 96.1
- N7-C8-C9: 114.4
- N7-C8-C4: 87.8
- C9-C8-C4: 115.2
- C8-C9-Cl10: 109.9

CN(C)C[C@@H](N)CC(=O)O:

bond: length (Å)
- C1-N2: 1.454
- N2-C3: 1.454
- N2-C4: 1.455
- C4-C5: 1.523
- C5-N6: 1.469
- C5-C7: 1.528
- C7-C8: 1.522
- C8=O9: 1.202
- C8-O10: 1.337

angle: value (degrees)
- C1-N2-C3: 109.9
- C1-N2-C4: 111.7
- C3-N2-C4: 110.4
- N2-C4-C5: 112.2
- C4-C5-N6: 108.0
- C4-C5-C7: 110.9
- N6-C5-C7: 110.1
- C5-C7-C8: 115.4
- C7-C8-O9: 122.4
- C7-C8-O10: 115.7
- O9-C8-O10: 121.8